# Electron affinities of radicals (calculated, gas phase, 298.15 K, from a machine-learned potential, ±3 kJ/mol)

radical,anion,electron affinity (kJ/mol)
O=C(CC(CC1CCCCC1)c1nccnn1)C1CCC[N]CC1,O=C(CC(CC1CCCCC1)c1nccnn1)C1CCC[N-]CC1,107
O=C([CH]C(CC1CCCCC1)c1nccnn1)C1CCCNCC1,O=C([CH-]C(CC1CCCCC1)c1nccnn1)C1CCCNCC1,205
O=C([CH]Br)c1nn[nH]n1,O=C([CH-]Br)c1nn[nH]n1,246
O=C([CH]Br)c1cnns1,O=C([CH-]Br)c1cnns1,287
O=C([CH]C(F)(F)F)Nc1cncc(Br)c1,O=C([CH-]C(F)(F)F)Nc1cncc(Br)c1,301
O=C(CC(=O)Oc1nnccc1C(=O)O)NC1=N[N]C=C1,O=C(CC(=O)Oc1nnccc1C(=O)O)Nc1cc[n-]n1,324
O=C([CH]C(=O)Oc1nnccc1C(=O)O)Nc1cc[nH]n1,O=C([CH-]C(=O)Oc1nnccc1C(=O)O)Nc1cc[nH]n1,325
O=C(CC(F)(F)F)[N]c1cncc(Br)c1,O=C(CC(F)(F)F)[N-]c1cncc(Br)c1,346
O=C(CC(=O)Oc1nnccc1C(=O)O)[N]c1cc[nH]n1,O=C(CC(=O)Oc1nnccc1C(=O)O)[N-]c1cc[nH]n1,348
[O]C(=O)c1ccnnc1OC(=O)CC(=O)Nc1cc[nH]n1,O=C(CC(=O)Oc1nnccc1C(=O)[O-])Nc1cc[nH]n1,467
O=C(CBr)C1=N[N]N=N1,O=C(CBr)c1nn[n-]n1,469